# Effects of one substituent (calculated, isolated molecules, 298.15 K, machine-learned potential, ±0.5 kcal/mol)

## Bond dissociation enthalpy

substituent      molecule                        product                                bond dissociation enthalpy (kcal/mol)
amino            CC(C)(C)c1ccc(N)[nH]1           CC(C)(C)C1=CC=C(N)[N]1 + [H]           76.3
methoxy          COc1ccc(C(C)(C)C)[nH]1          COC1=CC=C(C(C)(C)C)[N]1 + [H]          78.1
methylthio       CSc1ccc(C(C)(C)C)[nH]1          CSC1=CC=C(C(C)(C)C)[N]1 + [H]          84.8
trifluoromethyl  CC(C)(C)c1ccc(C(F)(F)F)[nH]1    CC(C)(C)C1=CC=C(C(F)(F)F)[N]1 + [H]    93.3
methylsulfonyl   CC(C)(C)c1ccc(S(C)(=O)=O)[nH]1  CC(C)(C)C1=CC=C(S(C)(=O)=O)[N]1 + [H]  95.2
acetyl           CC(=O)c1ccc(C(C)(C)C)[nH]1      CC(=O)C1=CC=C(C(C)(C)C)[N]1 + [H]      95.4
formyl           CC(C)(C)c1ccc(C=O)[nH]1         CC(C)(C)C1=CC=C(C=O)[N]1 + [H]         95.9
methoxycarbonyl  COC(=O)c1ccc(C(C)(C)C)[nH]1     COC(=O)C1=CC=C(C(C)(C)C)[N]1 + [H]     97.2

## Deprotonation enthalpy

substituent      molecule            product                 deprotonation enthalpy (kcal/mol)
nitro            COCCCC[N+](=O)[O-]  COCCC[CH-][N+](=O)[O-]  353.8
formyl           COCCCCC=O           COCCC[CH-]C=O           361.5
acetyl           COCCCCC(C)=O        COCCC[CH-]C(C)=O        365.4
carboxy          COCCCCC(=O)O        COCCC[CH-]C(=O)O        365.9
methylsulfonyl   COCCCCS(C)(=O)=O    COCCC[CH-]S(C)(=O)=O    367.0
methoxycarbonyl  COCCCCC(=O)OC       COCCC[CH-]C(=O)OC       369.4
cyano            COCCCCC#N           COCCC[CH-]C#N           372.6
carbamoyl        COCCCCC(N)=O        COCCC[CH-]C(N)=O        373.1

## Proton affinity

substituent     molecule                   product                        proton affinity (kcal/mol)
H               CCCCC(=O)O                 CCCCC(O)=[OH+]                 193.1
4-cyanophenyl   CCCC(C(=O)O)c1ccc(C#N)cc1  CCCC(C(O)=[OH+])c1ccc(C#N)cc1  193.3
methyl          CCCC(C)C(=O)O              CCCC(C)C(O)=[OH+]              195.1
hydroxy         CCCC(O)C(=O)O              CCCC(O)C(O)=[OH+]              196.3
isopropyl       CCCC(C(=O)O)C(C)C          CCCC(C(O)=[OH+])C(C)C          197.3
trimethylsilyl  CCCC(C(=O)O)[Si](C)(C)C    CCCC(C(O)=[OH+])[Si](C)(C)C    204.7